Relaxed molecules, calculated positions (bohr). Atoms in the order of the SMILES, hydrogens last

atom x y z
O1 7.135 5.697 -2.701
C2 6.988 3.285 -1.522
C3 4.544 1.990 -2.071
C4 2.911 1.265 -0.273
C5 0.528 0.029 -0.785
C6 -1.085 -0.731 1.031
C7 -3.473 -1.958 0.508
C8 -5.069 -2.764 2.301
C9 -7.486 -4.074 1.727
F10 -9.503 -2.730 2.758
H11 5.691 6.654 -2.169
H12 8.571 2.216 -2.291
H13 7.259 3.439 0.520
H14 4.091 1.680 -4.047
H15 3.381 1.605 1.696
H16 0.041 -0.293 -2.753
H17 -0.602 -0.421 3.000
H18 -3.961 -2.235 -1.465
H19 -4.618 -2.489 4.282
H20 -7.549 -5.958 2.555
H21 -7.791 -4.209 -0.304

SMILES: OC/C=C/C=C/C=C/CF

---

atom x y z
N1 3.332 2.497 2.781
C2 2.559 0.825 1.606
C3 1.496 -1.276 0.165
C4 -1.103 -0.635 -0.901
O5 -0.727 1.263 -2.716
S6 -3.401 0.209 1.493
H7 2.756 -1.715 -1.403
H8 1.360 -2.921 1.390
H9 -1.886 -2.347 -1.752
H10 -2.341 1.984 -3.127
H11 -2.046 2.114 2.471

SMILES: N#CC[C@H](O)S

---

atom x y z
N1 0.547 -4.986 -7.206
C2 1.308 -4.112 -5.347
C3 2.278 -3.056 -3.068
C4 0.906 -1.471 -1.625
C5 1.876 -0.398 0.688
C6 0.605 1.192 2.230
C7 -1.941 2.112 1.856
C8 -3.013 3.679 3.525
Cl9 -6.028 4.822 3.177
H10 4.179 -3.590 -2.543
H11 -0.986 -0.993 -2.229
H12 3.783 -0.928 1.209
H13 1.564 1.857 3.913
H14 -3.012 1.532 0.215
H15 -2.064 4.335 5.209

SMILES: N#C/C=C/C=C\C=C\Cl

---

atom x y z
C1 2.082 5.784 3.654
O2 1.762 5.292 1.040
C3 3.446 3.466 0.121
N4 2.948 0.929 1.038
C5 4.369 0.042 2.993
O6 6.073 1.184 4.011
O7 3.669 -2.305 3.715
C8 0.976 -0.498 -0.128
C9 1.515 -2.773 -1.354
C10 -0.381 -4.098 -2.560
C11 -2.846 -3.151 -2.595
O12 -4.567 -4.583 -3.852
C13 -7.078 -3.670 -3.932
C14 -3.391 -0.877 -1.398
C15 -1.470 0.435 -0.158
H16 4.043 6.256 4.082
H17 0.864 7.372 4.105
H18 1.533 4.158 4.799
H19 5.385 3.929 0.639
H20 3.201 3.460 -1.917
H21 4.788 -2.711 5.093
H22 3.424 -3.497 -1.340
H23 0.004 -5.862 -3.511
H24 -8.143 -5.041 -5.018
H25 -7.172 -1.832 -4.861
H26 -7.878 -3.520 -2.036
H27 -5.278 -0.107 -1.401
H28 -1.876 2.209 0.768

SMILES: COCN(C(=O)O)c1ccc(OC)cc1